Geometry, computed (gas phase, Å, at the energy minimum)

C=C[C@H](CC#N)C[C@H](C=C)[C@@H]1CO1, C11H15NO:

28
C11H15NO
C -0.716 0.037 0.583
O -2.811 -0.444 -1.687
H -0.641 2.083 2.411
C -2.163 -1.261 -2.671
H 0.888 1.468 0.592
H 1.850 0.012 -2.251
C 2.826 -0.232 0.907
H 1.365 -1.186 2.066
H -1.070 -0.785 1.211
C 0.128 1.328 2.574
C -0.106 0.630 -1.768
H 3.092 0.605 0.275
H -1.966 -2.078 -0.654
H -1.526 0.772 0.539
H 3.583 -0.981 1.089
H -0.876 1.380 -1.920
C -0.462 -0.489 -0.836
H 0.368 -1.201 -0.806
C 1.068 0.749 -2.386
C -0.385 0.353 3.539
N -0.784 -0.445 4.275
C 0.513 0.670 1.237
H -1.612 -0.712 -3.423
H -2.751 -2.099 -3.020
C 1.609 -0.334 1.439
C -1.692 -1.241 -1.289
H 1.276 1.582 -3.042
H 0.994 1.819 3.016

Rotational constants (GHz): 1.105, 0.492, 0.387

C=C[C@@H](CC#N)C[C@H](C=C)CCO, C11H17NO:

30
C11H17NO
H 1.327 -2.122 1.730
C -0.331 -1.316 0.583
H -3.040 -1.130 1.057
H 1.414 -0.082 0.365
N 1.497 -3.930 -0.834
C -0.822 1.706 0.329
H -1.626 1.127 0.788
H -1.264 -2.343 -1.130
H 2.537 2.160 -2.600
H 0.619 1.335 1.898
C -2.774 -1.652 0.146
H -0.986 0.513 -1.413
H -0.115 -3.137 1.746
H -0.468 2.680 2.204
C 1.066 -3.310 0.042
C 0.554 -0.379 -0.243
H 0.956 -0.942 -1.089
H 2.543 0.631 -1.573
C -1.502 -1.815 -0.211
H -0.707 -0.790 1.462
H -1.291 2.580 -0.130
C 0.718 1.707 -1.650
H 0.236 2.586 -2.066
C 1.999 1.485 -1.950
H -3.582 -2.036 -0.459
C 0.503 -2.495 1.120
O 1.059 3.145 0.990
C 0.113 2.185 1.427
C -0.165 0.858 -0.775
H 1.531 2.781 0.235

Rotational constants (GHz): 1.038, 0.477, 0.411